Electron affinities of radicals, calculated (isolated molecules, 298.15 K, from a machine-learned potential, ±2 kJ/mol):

radical: anion, electron affinity (kJ/mol)
COC(=O)c1cc(C[NH])n[nH]1: COC(=O)c1cc(C[NH-])n[nH]1, 98
COP(=O)(OC)C1CC(C[NH])CO1: COP(=O)(OC)C1CC(C[NH-])CO1, 107
CNC(=O)[CH]CC(C)=O: CNC(=O)[CH-]CC(C)=O, 177
[CH2]C(=O)OC1CN(C(F)(F)F)CCO1: [CH2-]C(=O)OC1CN(C(F)(F)F)CCO1, 206
CNC(=O)C[CH]C(C)=O: CNC(=O)C[CH-]C(C)=O, 229
[CH2]S(=O)C=CC(=O)Cc1ccc(Cl)cc1: [CH2-]S(=O)C=CC(=O)Cc1ccc(Cl)cc1, 235
O=C([CH]c1cccnc1)N1CCc2nncnc2C1: O=C([CH-]c1cccnc1)N1CCc2nncnc2C1, 241
[CH2]C(=O)CCC(=O)NC: [CH2-]C(=O)CCC(=O)NC, 245
CS(=O)C=CC(=O)[CH]c1ccc(Cl)cc1: CS(=O)C=CC(=O)[CH-]c1ccc(Cl)cc1, 264
C[N]C(=O)CCC(C)=O: C[N-]C(=O)CCC(C)=O, 267
C=CC=NB([O])O: C=CC=NB([O-])O, 296
COC(=O)C1=CC(CN)=N[N]1: COC(=O)c1cc(CN)n[n-]1, 337